Proton affinities of Cc1nccnc1NN (calculated, isolated molecules, 298.15 K, machine-learned potential, ±0.5 kcal/mol)

| ion formed | atom | proton affinity (kcal/mol) |
| --- | --- | --- |
| Cc1ncc[nH+]c1NN | N | 226.4 |
| Cc1[nH+]ccnc1NN | N | 220.9 |
| Cc1nccnc1N[NH3+] | N | 212.0 |
| Cc1nccnc1[NH2+]N | N | 204.8 |